## Bond strengths of C=Cc1cc(C=O)ccn1, calculated (gas phase, 298.15 K, ±2 kJ/mol)

bond  radicals formed                           bond dissociation enthalpy (kJ/mol)
C-H   C=Cc1cc([C]=O)ccn1 + hydrogen atom, [H]   382.4
C-C   C=Cc1c[c]ccn1 + formyl radical, [CH]=O    404.4
C-H   C=[C]c1cc(C=O)ccn1 + hydrogen atom, [H]   443.2
C-H   C=Cc1cc(C=O)c[c]n1 + hydrogen atom, [H]   448.0
C-H   [CH]=Cc1cc(C=O)ccn1 + hydrogen atom, [H]  465.7
C-C   vinyl radical, [CH]=C + O=Cc1c[c]ncc1     472.5
C-H   C=Cc1[c]c(C=O)ccn1 + hydrogen atom, [H]   474.1
C-H   C=Cc1cc(C=O)[c]cn1 + hydrogen atom, [H]   478.3